# Conformers (computed, isolated molecules, atoms numbered as in the SMILES, hydrogens last, ±0.004 eV)

## N#CC[C@@H]1CCC=C[C@@H]1S

conformer: shape, energy above the lowest (eV)
- 1: C2-C3-C4-C5 177°; C8-C9-S10-H21 152°, 0.000
- 2: C2-C3-C4-C5 -64°; C8-C9-S10-H21 -47°, 0.024
- 3: C2-C3-C4-C5 -65°; C8-C9-S10-H21 156°, 0.046
- 4: C2-C3-C4-C5 -53°; C8-C9-S10-H21 -47°, 0.078

## N#CC[C@@H]1CCC=C[C@H]1S

- 1: C2-C3-C4-C5 60°; C8-C9-S10-H21 56°, 0.000
- 2: C2-C3-C4-C5 -63°; C8-C9-S10-H21 57°, 0.010
- 3: C2-C3-C4-C5 64°; C8-C9-S10-H21 -151°, 0.039
- 4: C2-C3-C4-C5 -63°; C8-C9-S10-H21 -66°, 0.070
- 5: C2-C3-C4-C5 -175°; C8-C9-S10-H21 -169°, 0.147

## N#CC[C@@H]1CCC=C[C@H]1c1ccc(C#N)cc1

- 1: C2-C3-C4-C5 65°; C8-C9-C10-C11 -133°, 0.000
- 2: C2-C3-C4-C5 -61°; C8-C9-C10-C11 54°, 0.040
- 3: C2-C3-C4-C5 -173°; C8-C9-C10-C11 29°, 0.051
- 4: C2-C3-C4-C5 -165°; C8-C9-C10-C11 -122°, 0.116